Calculated enthalpies of isomers (gas phase, 298.15 K)

C5H11BO6 (±0.02 eV):

isomer: ΔH relative to the lowest isomer listed (eV)
O=C(O)C[C@@H](O)[C@H](O)CB(O)O: 0.000
CC(=O)OC[C@@H](O)[C@@H](O)B(O)O: 0.663
CO[C@@](O)(COC(C)=O)B(O)O: 0.904
O=C(O)CCOCOCB(O)O: 1.082
COCCOC(=O)OCB(O)O: 1.279

C6H9F (±0.014 eV):

C=C/C=C(\C)CF: 0.000
C=CC/C=C(/C)F: 0.012
CCC#CCCF: 0.602
CC(C)C#CCF: 0.710
CCCC=C=CF: 0.856
CC(C)CC#CF: 1.353

C9H12O4 (±0.01 eV):

CC(=O)O[C@@H]1C[C@@H](C2CC2)C(=O)O1: 0.000
CC(=O)O[C@@H]1C[C@H](C2CC2)C(=O)O1: 0.031